**Bond strengths (computed, isolated molecules, 298.15 K, some bonds left out, from a machine-learned potential, ±1.9 kJ/mol)**

**Cn1nccn1**

bond: radicals formed; bond dissociation enthalpy (kJ/mol)
C-H: Cn1n[c]cn1 + [H]; 501
C-H: [CH2]n1nccn1 + [H]; 396

**Cn1ncnc1C=O**

C-H: Cn1n[c]nc1C=O + [H]; 498
C-C: Cn1[c]ncn1 + [CH]=O; 435
C-N: [CH3] + O=CC1=NC=N[N]1; 417
C-H: [CH2]n1ncnc1C=O + [H]; 396
C-H: Cn1ncnc1[C]=O + [H]; 392

**Cn1ncnc1[N+](=O)[O-]**

C-H: Cn1n[c]nc1[N+](=O)[O-] + [H]; 501
C-N: [CH3] + O=[N+]([O-])C1=NC=N[N]1; 416
C-H: [CH2]n1ncnc1[N+](=O)[O-] + [H]; 402
C-N: Cn1[c]ncn1 + O=[N+][O-]; 293

**Cn1ncnn1**

C-H: Cn1n[c]nn1 + [H]; 507
C-N: [CH3] + C1=N[N]N=N1; 426
C-H: [CH2]n1ncnn1 + [H]; 402

**Cn1nnc(C#N)n1**

C-C: Cn1n[c]nn1 + [C]#N; 569
C-N: [CH3] + N#CC1=N[N]N=N1; 431
C-H: [CH2]n1nnc(C#N)n1 + [H]; 405

**Cn1nnc(C(=O)F)n1**

C-F: Cn1nnc([C]=O)n1 + [F]; 503
C-C: Cn1n[c]nn1 + O=[C]F; 467
C-H: [CH2]n1nnc(C(=O)F)n1 + [H]; 405

**Cn1nnc(C(=O)O[Si](C)(C)C)n1**

O-Si: Cn1nnc(C([O])=O)n1 + C[Si](C)C; 529
C-O: Cn1nnc([C]=O)n1 + C[Si](C)(C)[O]; 468
C-C: Cn1n[c]nn1 + C[Si](C)(C)O[C]=O; 457
C-N: [CH3] + C[Si](C)(C)OC(=O)C1=N[N]N=N1; 430
C-H: [CH2][Si](C)(C)OC(=O)c1nnn(C)n1 + [H]; 425
C-H: [CH2]n1nnc(C(=O)O[Si](C)(C)C)n1 + [H]; 403
C-Si: Cn1nnc(C(=O)O[Si](C)C)n1 + [CH3]; 400